# Electron affinities of radicals, computed (gas phase, 298.15 K, ±0.4 kcal/mol)

radical        anion           electron affinity (kcal/mol)
CC(N)C[CH]C=O  CC(N)C[CH-]C=O  45.5